Conformers (calculated, gas phase, atoms numbered as in the SMILES, hydrogens last, machine-learned potential, ±0.4 kJ/mol)

C[C@@H](C=O)C(F)(F)F:

conformer: shape, relative energy (kJ/mol)
1: C1-C2-C3-O4 -11°; C1-C2-C5-F6 -63°, 0.00
2: C1-C2-C3-O4 119°; C1-C2-C5-F6 59°, 7.63

FC(F)(F)Oc1ccc(C#C[C@@H]2CC[C@@H]3NCC[C@H]23)cc1:

1: F1-C2-O5-C6 61°; C2-O5-C6-C7 0°, 0.00
2: F1-C2-O5-C6 64°; C2-O5-C6-C7 173°, 0.03
3: F1-C2-O5-C6 -179°; C2-O5-C6-C7 92°, 6.15
4: F1-C2-O5-C6 -179°; C2-O5-C6-C7 93°, 6.29
5: F1-C2-O5-C6 -61°; C2-O5-C6-C7 90°, 6.31

FC(F)(F)Oc1ccc(C#C[C@@H]2CC[C@H]3NCC[C@H]23)cc1:

1: F1-C2-O5-C6 -179°; C2-O5-C6-C7 94°, 0.00
2: F1-C2-O5-C6 -61°; C2-O5-C6-C7 -94°, 0.02
3: F1-C2-O5-C6 177°; C2-O5-C6-C7 7°, 1.64
4: F1-C2-O5-C6 -180°; C2-O5-C6-C7 180°, 1.69
5: F1-C2-O5-C6 180°; C2-O5-C6-C7 -180°, 3.74

NS(=O)(=O)c1ncn(/C=N\c2cnno2)n1:

1: H17-N1-S2-O3 49°; N1-S2-C5-N6 40°; C7-N8-C9-N10 -4°; C9-N10-C11-C12 116°, 0.00
2: H17-N1-S2-O3 -47°; N1-S2-C5-N6 -175°; C7-N8-C9-N10 176°; C9-N10-C11-C12 111°, 0.97
3: H17-N1-S2-O3 140°; N1-S2-C5-N6 59°; C7-N8-C9-N10 -3°; C9-N10-C11-C12 115°, 2.99
4: H17-N1-S2-O3 137°; N1-S2-C5-N6 180°; C7-N8-C9-N10 -1°; C9-N10-C11-C12 114°, 7.02

Brc1ncc2ccc(SCc3conn3)cc2n1:

1: C7-C8-S9-C10 163°; C8-S9-C10-C11 -68°; S9-C10-C11-C12 102°, 0.00
2: C7-C8-S9-C10 -176°; C8-S9-C10-C11 71°; S9-C10-C11-C12 6°, 0.64
3: C7-C8-S9-C10 -62°; C8-S9-C10-C11 -62°; S9-C10-C11-C12 90°, 6.48
4: C7-C8-S9-C10 69°; C8-S9-C10-C11 63°; S9-C10-C11-C12 -91°, 6.54
5: C7-C8-S9-C10 -65°; C8-S9-C10-C11 -58°; S9-C10-C11-C12 -84°, 6.82

N[C@@H]1C[C@@]1(OC(=O)[C@@H]1CO[C@@H](Cl)C1)OC(F)(F)F:

1: H19-N1-C2-C3 -79°; C3-C4-O5-C6 -135°; C4-O5-C6-O7 -6°; O5-C6-C8-C9 -73°; C3-C4-O14-C15 -75°, 0.00
2: H19-N1-C2-C3 -81°; C3-C4-O5-C6 -138°; C4-O5-C6-O7 -1°; O5-C6-C8-C9 176°; C3-C4-O14-C15 -81°, 2.43
3: H19-N1-C2-C3 154°; C3-C4-O5-C6 65°; C4-O5-C6-O7 1°; O5-C6-C8-C9 -71°; C3-C4-O14-C15 153°, 11.31
4: H19-N1-C2-C3 143°; C3-C4-O5-C6 -143°; C4-O5-C6-O7 5°; O5-C6-C8-C9 -66°; C3-C4-O14-C15 -82°, 11.74
5: H19-N1-C2-C3 -86°; C3-C4-O5-C6 63°; C4-O5-C6-O7 1°; O5-C6-C8-C9 53°; C3-C4-O14-C15 154°, 11.95